Computed enthalpies of homolysis (isolated molecules, 298.15 K, machine-learned potential, ±2 kJ/mol):

**COP(=O)(OC)OCC#N**

bond: radicals formed | enthalpy of homolysis (kJ/mol)
- C-C: [CH2]OP(=O)(OC)OC + [C]#N | 480.4
- O-P: methoxy radical, C[O] + CO[P](=O)OCC#N | 477.0
- O-P: CO[P](=O)OC + N#CC[O] | 472.5
- C-H: [CH2]OP(=O)(OC)OCC#N + hydrogen atom, [H] | 420.6
- C-O: methyl radical, [CH3] + COP([O])(=O)OCC#N | 385.8
- C-H: COP(=O)(OC)O[CH]C#N + hydrogen atom, [H] | 378.8
- C-O: COP([O])(=O)OC + [CH2]C#N | 330.2

**CCCC(C)(C)C1CC1**

- C-H: CCCC(C)(C)C1[CH]C1 + hydrogen atom, [H] | 452.5
- C-H: CCCC(C)(C)[C]1CC1 + hydrogen atom, [H] | 438.9
- C-H: [CH2]C(C)(CCC)C1CC1 + hydrogen atom, [H] | 426.0
- C-H: [CH2]CCC(C)(C)C1CC1 + hydrogen atom, [H] | 424.1
- C-H: CC[CH]C(C)(C)C1CC1 + hydrogen atom, [H] | 416.2
- C-H: C[CH]CC(C)(C)C1CC1 + hydrogen atom, [H] | 410.8
- C-C: CCC[C](C)C + [CH]1CC1 | 395.3
- C-C: methyl radical, [CH3] + [CH2]CC(C)(C)C1CC1 | 371.5
- C-C: ethyl radical, [CH2]C + [CH2]C(C)(C)C1CC1 | 370.5
- C-C: CCC[C](C)C1CC1 + methyl radical, [CH3] | 352.2
- C-C: [CH2]CC + C[C](C)C1CC1 | 349.5

**CCCCCCOC**

- C-H: [CH2]CCCCCOC + hydrogen atom, [H] | 421.5
- C-H: CCCC[CH]COC + hydrogen atom, [H] | 416.4
- C-H: CC[CH]CCCOC + hydrogen atom, [H] | 413.4
- C-H: CCC[CH]CCOC + hydrogen atom, [H] | 411.9
- C-H: C[CH]CCCCOC + hydrogen atom, [H] | 410.6
- C-H: [CH2]OCCCCCC + hydrogen atom, [H] | 401.0
- C-H: CCCCC[CH]OC + hydrogen atom, [H] | 395.6
- C-C: [CH2]CCC + [CH2]COC | 372.7
- C-C: methyl radical, [CH3] + [CH2]CCCCOC | 371.4
- C-C: [CH2]CC + [CH2]CCOC | 369.7
- C-C: ethyl radical, [CH2]C + [CH2]CCCOC | 367.3
- C-C: [CH2]CCCC + [CH2]OC | 359.1
- C-O: [CH2]CCCCC + methoxy radical, C[O] | 356.9
- C-O: CCCCCC[O] + methyl radical, [CH3] | 347.2

**COC(=O)c1ccc(F)nc1**

- C-F: COC(=O)c1cc[c]nc1 + fluorine atom, [F] | 530.0
- C-H: COC(=O)c1c[c]c(F)nc1 + hydrogen atom, [H] | 482.8
- C-H: COC(=O)c1[c]cc(F)nc1 + hydrogen atom, [H] | 478.4
- C-H: COC(=O)c1[c]nc(F)cc1 + hydrogen atom, [H] | 458.9
- C-C: CO[C]=O + Fc1cc[c]cn1 | 457.0
- C-O: methoxy radical, C[O] + O=[C]c1ccc(F)nc1 | 423.7
- C-H: [CH2]OC(=O)c1ccc(F)nc1 + hydrogen atom, [H] | 416.4
- C-O: methyl radical, [CH3] + [O]C(=O)c1ccc(F)nc1 | 373.2

**COC(C)OC(=O)c1nncs1**

- C-H: COC(C)OC(=O)c1nn[c]s1 + hydrogen atom, [H] | 477.7
- C-C: COC(C)O[C]=O + [c]1nncs1 | 434.7
- C-H: [CH2]C(OC)OC(=O)c1nncs1 + hydrogen atom, [H] | 434.6
- C-H: [CH2]OC(C)OC(=O)c1nncs1 + hydrogen atom, [H] | 412.3
- C-O: COC(C)[O] + O=[C]c1nncs1 | 411.9
- C-H: CO[C](C)OC(=O)c1nncs1 + hydrogen atom, [H] | 411.1
- C-O: C[CH]OC + [O]C(=O)c1nncs1 | 394.9
- C-C: CO[CH]OC(=O)c1nncs1 + methyl radical, [CH3] | 384.7
- C-O: methoxy radical, C[O] + C[CH]OC(=O)c1nncs1 | 378.7
- C-O: methyl radical, [CH3] + CC([O])OC(=O)c1nncs1 | 353.8

**CCc1cccc(CCO)c1**

- C-H: CCc1[c]ccc(CCO)c1 + hydrogen atom, [H] | 472.1
- C-H: CCc1cc[c]c(CCO)c1 + hydrogen atom, [H] | 472.1
- C-H: CCc1[c]c(CCO)ccc1 + hydrogen atom, [H] | 470.4
- C-H: CCc1c[c]cc(CCO)c1 + hydrogen atom, [H] | 470.4
- O-H: CCc1cccc(CC[O])c1 + hydrogen atom, [H] | 442.9
- C-C: CCc1c[c]ccc1 + [CH2]CO | 435.3
- C-C: ethyl radical, [CH2]C + OCCc1c[c]ccc1 | 427.6
- C-H: [CH2]Cc1cccc(CCO)c1 + hydrogen atom, [H] | 426.0
- C-O: [CH2]Cc1cccc(CC)c1 + hydroxyl radical, [OH] | 400.8
- C-H: CCc1cccc(C[CH]O)c1 + hydrogen atom, [H] | 398.8
- C-H: CCc1cccc([CH]CO)c1 + hydrogen atom, [H] | 378.0
- C-H: C[CH]c1cccc(CCO)c1 + hydrogen atom, [H] | 365.3
- C-C: methyl radical, [CH3] + [CH2]c1cccc(CCO)c1 | 324.3
- C-C: [CH2]c1cccc(CC)c1 + [CH2]O | 316.8

**C1=CN(c2cccs2)CC1**

- C-H: [c]1ccc(N2C=CCC2)s1 + hydrogen atom, [H] | 492.4
- C-H: [C]1=CN(c2cccs2)CC1 + hydrogen atom, [H] | 492.0
- C-H: [c]1ccsc1N1C=CCC1 + hydrogen atom, [H] | 486.5
- C-H: [c]1csc(N2C=CCC2)c1 + hydrogen atom, [H] | 480.7
- C-H: [C]1=CCCN1c1cccs1 + hydrogen atom, [H] | 473.1
- C-H: [CH]1CC=CN1c1cccs1 + hydrogen atom, [H] | 373.6
- C-N: C1=C[N]CC1 + [c]1cccs1 | 355.2
- C-H: [CH]1C=CN(c2cccs2)C1 + hydrogen atom, [H] | 332.6

**NCCc1cccc(C(F)(F)F)c1**

- C-F: NCCc1cccc([C](F)F)c1 + fluorine atom, [F] | 500.4
- C-H: NCCc1cc[c]c(C(F)(F)F)c1 + hydrogen atom, [H] | 478.5
- C-H: NCCc1[c]c(C(F)(F)F)ccc1 + hydrogen atom, [H] | 476.4
- C-H: NCCc1c[c]cc(C(F)(F)F)c1 + hydrogen atom, [H] | 473.3
- C-H: NCCc1[c]ccc(C(F)(F)F)c1 + hydrogen atom, [H] | 472.5
- C-C: NCCc1c[c]ccc1 + F[C](F)F | 462.7
- C-C: [CH2]CN + FC(F)(F)c1c[c]ccc1 | 437.9
- N-H: [NH]CCc1cccc(C(F)(F)F)c1 + hydrogen atom, [H] | 419.6
- C-H: N[CH]Cc1cccc(C(F)(F)F)c1 + hydrogen atom, [H] | 385.0
- C-H: NC[CH]c1cccc(C(F)(F)F)c1 + hydrogen atom, [H] | 374.8
- C-N: amino radical, [NH2] + [CH2]Cc1cccc(C(F)(F)F)c1 | 363.3
- C-C: [CH2]N + [CH2]c1cccc(C(F)(F)F)c1 | 298.2